Conformers, calculated (gas phase, atoms numbered as in the SMILES, hydrogens last, ±0.1 kcal/mol)

COCCN(C=O)CC(C)=O:

conformer  shape                                                                                     relative energy (kcal/mol)
1          C1-O2-C3-C4 -170°; O2-C3-C4-N5 72°; C3-C4-N5-C6 97°; C4-N5-C6-O7 6°; C4-N5-C8-C9 86°      0.00
2          C1-O2-C3-C4 -175°; O2-C3-C4-N5 62°; C3-C4-N5-C6 109°; C4-N5-C6-O7 -180°; C4-N5-C8-C9 94°  1.15
3          C1-O2-C3-C4 -178°; O2-C3-C4-N5 64°; C3-C4-N5-C6 90°; C4-N5-C6-O7 -2°; C4-N5-C8-C9 -71°    1.74
4          C1-O2-C3-C4 177°; O2-C3-C4-N5 -64°; C3-C4-N5-C6 -88°; C4-N5-C6-O7 1°; C4-N5-C8-C9 71°     1.77
5          C1-O2-C3-C4 -178°; O2-C3-C4-N5 64°; C3-C4-N5-C6 84°; C4-N5-C6-O7 1°; C4-N5-C8-C9 -72°     2.39

Cc1ccc(C)c(C(N)=O)c1:

conformer  shape                                 relative energy (kcal/mol)
1          C5-C7-C8-N9 144°; C7-C8-N9-H20 -20°   0.00
2          C5-C7-C8-N9 -38°; C7-C8-N9-H20 -170°  1.30

CC(C)[C@@H]1OC[C@@](Cl)(C(=O)O)[C@@]1(C#N)N(C)C:

conformer  shape                                                                                                         relative energy (kcal/mol)
1          C1-C2-C4-O5 -83°; C6-C7-C9-O10 -54°; C7-C9-O11-H28 2°; C7-C12-N15-C16 -68°; hydrogen bond O11-H···N15 1.67 Å  0.00
2          C1-C2-C4-O5 39°; C6-C7-C9-O10 -140°; C7-C9-O11-H28 178°; C7-C12-N15-C16 -68°                                  1.98
3          C1-C2-C4-O5 -53°; C6-C7-C9-O10 -138°; C7-C9-O11-H28 179°; C7-C12-N15-C16 -68°                                 3.80
4          C1-C2-C4-O5 -178°; C6-C7-C9-O10 32°; C7-C9-O11-H28 -179°; C7-C12-N15-C16 -73°                                 4.65
5          C1-C2-C4-O5 42°; C6-C7-C9-O10 33°; C7-C9-O11-H28 178°; C7-C12-N15-C16 -76°                                    4.86

CC(C)[C@@H]1OC[C@@](Cl)(C(=O)O)[C@]1(C#N)N(C)C:

conformer  shape                                                                          relative energy (kcal/mol)
1          C1-C2-C4-O5 -179°; C6-C7-C9-O10 32°; C7-C9-O11-H28 -174°; C7-C12-N15-C16 85°   0.00
2          C1-C2-C4-O5 -179°; C6-C7-C9-O10 -135°; C7-C9-O11-H28 176°; C7-C12-N15-C16 86°  1.43
3          C1-C2-C4-O5 57°; C6-C7-C9-O10 142°; C7-C9-O11-H28 -179°; C7-C12-N15-C16 47°    2.59
4          C1-C2-C4-O5 50°; C6-C7-C9-O10 30°; C7-C9-O11-H28 -174°; C7-C12-N15-C16 -49°    3.49